# Conformers of CCC(=O)/C=C/[C@@H](O)C1CCC1, calculated (gas phase, atoms numbered as in the SMILES, hydrogens last, machine-learned potential, ±0.1 kcal/mol)

conformer: shape, ΔE (kcal/mol)
1: C1-C2-C3-O4 0°; C2-C3-C5-C6 1°; C5-C6-C7-O8 124°; C6-C7-O8-H21 -59°; C6-C7-C9-C10 -172°, 0.00
2: C1-C2-C3-O4 0°; C2-C3-C5-C6 -176°; C5-C6-C7-O8 2°; C6-C7-O8-H21 69°; C6-C7-C9-C10 66°, 0.30
3: C1-C2-C3-O4 -2°; C2-C3-C5-C6 1°; C5-C6-C7-O8 134°; C6-C7-O8-H21 173°; C6-C7-C9-C10 70°, 0.38
4: C1-C2-C3-O4 0°; C2-C3-C5-C6 180°; C5-C6-C7-O8 126°; C6-C7-O8-H21 -57°; C6-C7-C9-C10 69°, 0.41
5: C1-C2-C3-O4 1°; C2-C3-C5-C6 -175°; C5-C6-C7-O8 3°; C6-C7-O8-H21 63°; C6-C7-C9-C10 -176°, 0.42